## Reaction enthalpies from bond strengths (computed, isolated molecules, 298.15 K, bond dissociation enthalpies in kJ/mol, ±2 kJ/mol)

Cc1cc(C=O)no1 + hydrogen sulfide, S -> Cc1cc(S)no1 + formaldehyde, C=O
Broken: C-C in Cc1cc(C=O)no1 422.6, S-H in hydrogen sulfide, S 380.5
Formed: C-S in Cc1cc(S)no1 383.9, C-H in formaldehyde, C=O 368.5
ΔH = 803.1 - 752.4 = 50.7 kJ/mol

C=C(C)CC(F)CCO + chloromethane, CCl -> C=C(C)CC(C)F + OCCCl
Broken: C-C in C=C(C)CC(F)CCO 385.7, C-Cl in chloromethane, CCl 349.7
Formed: C-C in C=C(C)CC(C)F 386.2, C-Cl in OCCCl 360.0
ΔH = 735.4 - 746.2 = -10.8 kJ/mol

c1nsc2c1CCCC2 + chlorine, ClCl -> ClC1CCCc2cnsc21 + hydrogen chloride, Cl
Broken: C-H in c1nsc2c1CCCC2 358.3, Cl-Cl in chlorine, ClCl 242.0
Formed: C-Cl in ClC1CCCc2cnsc21 292.3, H-Cl in hydrogen chloride, Cl 431.1
ΔH = 600.3 - 723.4 = -123.1 kJ/mol

CCCSCBr + methane, C -> bromomethane, CBr + CCCSC
Broken: Br-C in CCCSCBr 262.1, C-H in methane, C 438.0
Formed: Br-C in bromomethane, CBr 293.5, C-H in CCCSC 389.8
ΔH = 700.1 - 683.3 = 16.8 kJ/mol

CCCOC(=O)COC + methane, C -> butane, CCCC + COCC(=O)O
Broken: C-O in CCCOC(=O)COC 380.0, C-H in methane, C 438.0
Formed: C-C in butane, CCCC 373.9, O-H in COCC(=O)O 462.3
ΔH = 818.0 - 836.2 = -18.2 kJ/mol